## Calculated geometry (gas phase, Å, at the energy minimum)

27
C9H12N4O2
H -2.121 0.933 -0.193
O 0.785 1.598 -0.110
H -1.750 -0.642 3.395
N 1.076 -0.569 -0.741
N 3.426 0.780 -3.194
H 2.313 1.718 -1.718
C -0.700 0.807 2.185
C 0.492 0.426 0.008
H -2.038 1.040 3.868
N 3.180 -1.582 -3.356
H -2.914 -1.474 1.512
H -1.919 -0.766 -0.637
H -4.022 -0.372 0.674
H 0.210 0.740 2.784
N 2.312 -1.584 -2.350
H 0.786 -1.523 -0.590
C 3.690 -0.418 -3.732
C -3.052 -0.441 1.162
C -0.591 -0.068 0.943
H 4.389 -0.453 -4.554
C -1.936 -0.067 0.202
H -0.363 -1.097 1.244
C -1.897 0.379 3.017
O -3.099 0.433 2.270
C 2.565 0.785 -2.194
H -0.818 1.845 1.877
C 1.997 -0.431 -1.771

Structure: O=C(Nc1cncnn1)C1CCOCC1

30
C10H12ClN5O2
H 2.657 -1.456 0.211
H 0.910 3.437 -0.505
N -1.243 -1.889 0.663
C 2.795 -0.381 0.172
N -2.044 -0.330 -0.890
O 0.463 2.371 1.209
C 1.923 1.500 -0.340
C 1.232 1.339 1.894
C -3.427 -2.174 -0.301
C 0.719 2.408 -0.217
C -2.222 -1.438 -0.186
C 1.605 0.450 0.730
Cl 3.338 2.505 0.175
H -0.153 2.036 -0.761
C -4.118 -0.642 -1.787
H -1.442 -2.713 1.205
H -0.320 0.179 -0.269
H -4.880 -0.283 -2.462
H 2.093 1.783 2.390
H 3.385 0.626 -1.801
H -3.582 -3.080 0.275
H 3.750 -0.099 0.599
O 0.670 -1.900 1.863
H 1.783 -0.165 -1.786
N -4.379 -1.779 -1.103
N 0.389 -0.254 0.311
H 0.574 0.866 2.616
C 0.015 -1.346 1.001
C 2.530 0.352 -1.191
N -3.020 0.078 -1.713

Structure: O=C(Nc1cncnn1)N[C@@]12CC[C@@]1(Cl)COC2